## Geometry and vibrations, computed (isolated molecules, Å, at the energy minimum)

### CCOc1nn[nH]c1N(C(N)=O)C(=O)Nc1ccnnn1, C9H11N9O3

Vibrational wavenumbers, cm⁻¹: 18, 35, 42, 50, 63, 75, 75, 91, 125, 141, 179, 228, 249, 261, 268, 297, 327, 350, 356, 366, 383, 423, 434, 467, 546, 547, 613, 621, 654, 659, 678, 686, 706, 735, 749, 766, 776, 800, 819, 851, 875, 902, 925, 996, 1000, 1013, 1019, 1032, 1078, 1087, 1098, 1124, 1140, 1152, 1169, 1187, 1231, 1251, 1283, 1307, 1309, 1356, 1361, 1376, 1385, 1400, 1420, 1433, 1494, 1505, 1524, 1543, 1553, 1586, 1603, 1621, 1666, 1753, 1797, 3051, 3062, 3108, 3135, 3140, 3204, 3264, 3552, 3576, 3638, 3727
Zero-point energy: 148.0 kcal/mol
Entropy at 298.15 K (vibrations below 60 cm^-1 counted as 60): 595.6 J/(mol K)
Rotational constants (GHz): 0.455, 0.250, 0.184

32
CCOc1nn[nH]c1N(C(N)=O)C(=O)Nc1ccnnn1 C9H11N9O3
C -0.9659 0.5267 -3.2470
C 0.1535 -0.4062 -2.8695
O 0.6176 0.0036 -1.5662
C 1.5400 -0.7924 -1.0162
N 2.1635 -1.8113 -1.6448
N 2.9975 -2.3754 -0.8018
N 2.8674 -1.7563 0.3663
C 1.9749 -0.7386 0.2927
N 1.6166 0.1113 1.3540
C 2.6904 0.5982 2.1717
N 2.3977 1.6074 2.9993
O 3.7799 0.0703 2.0816
C 0.2672 0.4309 1.5725
O -0.0930 1.3981 2.2168
N -0.6070 -0.4594 1.0160
C -1.9439 -0.2165 0.7492
C -2.7072 0.8242 1.2570
C -4.0082 0.8366 0.8024
N -4.5062 -0.0761 -0.0403
N -3.7193 -1.0461 -0.4642
N -2.4595 -1.1247 -0.0896
H -0.6186 1.5578 -3.2629
H -1.3362 0.2701 -4.2378
H -1.7904 0.4405 -2.5415
H -0.1824 -1.4409 -2.8091
H 0.9870 -0.3561 -3.5687
H 3.5313 -1.9059 1.1085
H 3.1353 1.9103 3.6063
H 1.4741 2.0073 3.0137
H -0.2379 -1.2414 0.4956
H -2.3123 1.5537 1.9414
H -4.7060 1.6003 1.1146

### Nc1ccc(CCc2ccc([N+](=O)[O-])cc2)cc1, C14H14N2O2

Vibrational wavenumbers, cm⁻¹: 20, 28, 38, 60, 74, 95, 142, 206, 240, 274, 303, 322, 360, 377, 404, 414, 417, 420, 476, 519, 529, 558, 620, 627, 641, 653, 708, 729, 744, 766, 782, 831, 835, 847, 851, 864, 870, 933, 958, 960, 971, 984, 996, 1022, 1034, 1036, 1091, 1119, 1133, 1143, 1163, 1198, 1199, 1220, 1230, 1245, 1306, 1326, 1336, 1347, 1353, 1363, 1376, 1386, 1448, 1472, 1490, 1496, 1535, 1560, 1582, 1633, 1649, 1654, 1658, 1676, 3037, 3043, 3084, 3096, 3160, 3165, 3178, 3180, 3182, 3188, 3233, 3234, 3568, 3671
Zero-point energy: 161.5 kcal/mol
Entropy at 298.15 K (vibrations below 60 cm^-1 counted as 60): 527.6 J/(mol K)
Rotational constants (GHz): 0.686, 0.245, 0.197

32
Nc1ccc(CCc2ccc([N+](=O)[O-])cc2)cc1 C14H14N2O2
N 3.6781 -2.5170 0.5262
C 2.4469 -2.2072 -0.0564
C 2.2631 -1.0048 -0.7395
C 1.0177 -0.6718 -1.2563
C -0.0788 -1.5192 -1.1129
C -1.4453 -1.1225 -1.5968
C -2.3245 -0.5504 -0.4674
C -1.7439 0.7040 0.1194
C -2.0507 1.9488 -0.4333
C -1.4802 3.1138 0.0597
C -0.5899 3.0141 1.1176
N 0.0228 4.2381 1.6444
O 0.8206 4.1240 2.5637
O -0.2994 5.3006 1.1320
C -0.2598 1.7971 1.6930
C -0.8438 0.6451 1.1855
C 0.1163 -2.7220 -0.4342
C 1.3552 -3.0664 0.0880
H 3.8418 -3.5016 0.6526
H 4.4669 -2.0677 0.0924
H 3.0971 -0.3250 -0.8587
H 0.8965 0.2713 -1.7745
H -1.3545 -0.3761 -2.3880
H -1.9557 -1.9871 -2.0246
H -3.3204 -0.3423 -0.8616
H -2.4312 -1.3056 0.3129
H -2.7492 2.0078 -1.2579
H -1.7123 4.0823 -0.3540
H 0.4400 1.7650 2.5129
H -0.5885 -0.3144 1.6145
H -0.7152 -3.4057 -0.3111
H 1.4803 -4.0051 0.6124

### O=C/C=C/OCB(O)O, C4H7BO4

Vibrational wavenumbers, cm⁻¹: 44, 86, 91, 150, 186, 201, 271, 393, 397, 463, 472, 562, 587, 638, 644, 819, 841, 920, 980, 981, 1020, 1028, 1052, 1164, 1244, 1247, 1272, 1303, 1362, 1424, 1433, 1474, 1485, 1678, 1747, 2911, 3029, 3076, 3184, 3226, 3844, 3861
Zero-point energy: 75.5 kcal/mol
Entropy at 298.15 K (vibrations below 60 cm^-1 counted as 60): 406.5 J/(mol K)
Rotational constants (GHz): 5.522, 0.555, 0.506

16
O=C/C=C/OCB(O)O C4H7BO4
O 3.9345 0.5627 -1.6449
C 2.9531 1.1065 -1.1851
C 1.7615 0.4038 -0.7267
C 0.7498 1.1353 -0.2320
O -0.4252 0.7057 0.2393
C -0.6608 -0.7114 0.2107
B -2.0941 -0.9785 0.8250
O -2.5283 -2.2611 0.8784
O -2.8676 0.0347 1.2874
H 2.9153 2.2079 -1.0901
H 1.7455 -0.6721 -0.8055
H 0.8231 2.2143 -0.1759
H 0.1163 -1.2232 0.7844
H -0.5931 -1.0718 -0.8187
H -3.4009 -2.3357 1.2701
H -2.4291 0.8829 1.1834

### O=C/C=C\OCB(O)O, C4H7BO4

Vibrational wavenumbers, cm⁻¹: 12, 62, 75, 107, 142, 178, 309, 364, 388, 455, 456, 521, 584, 636, 714, 792, 820, 912, 965, 982, 1016, 1025, 1049, 1119, 1179, 1249, 1279, 1294, 1389, 1427, 1459, 1477, 1485, 1682, 1737, 2962, 3026, 3074, 3160, 3222, 3843, 3859
Zero-point energy: 75.0 kcal/mol
Entropy at 298.15 K (vibrations below 60 cm^-1 counted as 60): 416.9 J/(mol K)
Rotational constants (GHz): 4.484, 0.620, 0.547

16
O=C/C=C\OCB(O)O C4H7BO4
O -3.2846 -2.1012 1.4897
C -2.3299 -1.4966 1.0449
C -1.7630 -1.7520 -0.2746
C -0.7081 -1.0866 -0.7697
O -0.0675 -0.1157 -0.0922
C 1.0292 0.4986 -0.7887
B 1.6671 1.5935 0.1581
O 1.1857 1.8196 1.4044
O 2.7198 2.3010 -0.3195
H -1.8424 -0.7081 1.6396
H -2.2223 -2.5187 -0.8795
H -0.3137 -1.3042 -1.7562
H 1.7679 -0.2617 -1.0554
H 0.6700 0.9482 -1.7178
H 0.4419 1.2445 1.6007
H 3.0498 2.9394 0.3163

### Clc1cc(Br)cc(-c2ccccc2)c1, C12H8BrCl

Vibrational wavenumbers, cm⁻¹: 49, 69, 80, 147, 158, 207, 225, 267, 296, 358, 412, 420, 430, 528, 531, 593, 627, 636, 696, 710, 771, 790, 829, 861, 877, 899, 906, 940, 991, 1008, 1010, 1017, 1046, 1083, 1103, 1125, 1140, 1175, 1203, 1258, 1309, 1312, 1318, 1357, 1434, 1462, 1486, 1536, 1599, 1630, 1632, 1653, 3179, 3182, 3191, 3199, 3208, 3209, 3210, 3226
Zero-point energy: 101.2 kcal/mol
Entropy at 298.15 K (vibrations below 60 cm^-1 counted as 60): 461.9 J/(mol K)
Rotational constants (GHz): 0.564, 0.262, 0.183

22
Clc1cc(Br)cc(-c2ccccc2)c1 C12H8BrCl
Cl -1.3157 -2.7064 -3.4066
C -1.5241 -1.6517 -2.0515
C -2.8116 -1.3586 -1.6218
C -2.9472 -0.5127 -0.5301
Br -4.6822 -0.0771 0.0724
C -1.8496 0.0304 0.1201
C -0.5617 -0.2778 -0.3254
C 0.6218 0.2931 0.3538
C 1.7333 0.7072 -0.3842
C 2.8448 1.2447 0.2527
C 2.8622 1.3746 1.6372
C 1.7608 0.9648 2.3807
C 0.6483 0.4288 1.7438
C -0.4050 -1.1284 -1.4216
H -3.6718 -1.7744 -2.1224
H -1.9936 0.7070 0.9494
H 1.7174 0.6297 -1.4631
H 3.6935 1.5686 -0.3327
H 3.7271 1.7919 2.1327
H 1.7696 1.0550 3.4577
H -0.1963 0.0918 2.3295
H 0.5802 -1.4005 -1.7707